Reaction enthalpies from bond strengths (calculated, isolated molecules, 298.15 K, bond dissociation enthalpies in kcal/mol, ±0.5 kcal/mol)

C=CC=CC=C + N → C=CC=CC(=C)N + [H][H]: ΔH 11.2 kcal/mol
  broken: C-H in C=CC=CC=C 96.2, N-H in N 107.2
  formed: C-N in C=CC=CC(=C)N 88.1, H-H in [H][H] 104.1

NNc1ccnnc1 + S → NS + Nc1ccnnc1: ΔH -12.7 kcal/mol
  broken: N-N in NNc1ccnnc1 58.9, S-H in S 90.9
  formed: N-S in NS 66.6, N-H in Nc1ccnnc1 95.9